# Acidities of C#CC1CC(=O)N(S)C1, calculated (isolated molecules, 298.15 K, ±0.5 kcal/mol)

ion formed	atom	deprotonation enthalpy (kcal/mol)
C#CC1CC(=O)N([S-])C1	S	337.6
C#CC1[CH-]C(=O)N(S)C1	C	362.8
[C-]#CC1CC(=O)N(S)C1	C	368.7